**Interaction energies of O=C(F)CO and S (hydrogen sulfide), H···S (calculated, isolated molecules, molecules kept rigid in the shapes that they have in contact, zero with the same shapes far apart, from a machine-learned potential, ±0.4 kJ/mol)**

distance (Å),energy (kJ/mol)
2.04,-10
2.24,-19
2.44,-21
2.64,-20
2.84,-18
3.14,-14
3.44,-10
3.94,-6
4.44,-4
5.44,-2
6.44,-1
8.44,0